## Tautomeric equilibria (computed, isolated molecules, 298.15 K, ±0.4 kcal/mol)

| tautomer A | tautomer B | ΔH (A to B) (kcal/mol) | ΔG (A to B) (kcal/mol) | B at equilibrium (%) |
| --- | --- | --- | --- | --- |
| OCC(O)C(O)=C(F)F | O=C(CO)C(O)C(F)F | -19.6 | -20.1 | >99 |
| O=C(C(F)F)C(O)CO | O=C(CO)C(O)C(F)F | -4.8 | -5.0 | >99 |
| OC=C(O)C(O)C(F)F | O=C(CO)C(O)C(F)F | -8.6 | -8.6 | >99 |
| O=CC(O)C(O)C(F)F | O=C(CO)C(O)C(F)F | -1.8 | -2.2 | 98 |
| C=C(O)OCBCl | CC(=O)OCBCl | -25.3 | -26.5 | >99 |
| CCCC(N)C=[N+]([O-])O | CCCC(N)C[N+](=O)[O-] | -12.3 | -12.0 | >99 |